Computed positions (Å), molecules relaxed and distorted. Atoms in the order of the SMILES, hydrogens last

C=C[C@@H](N/C=C/C(=O)OC)[Si](C)(C)C

37.1 kcal/mol higher:
C1: at (-1.159, 1.911, 1.312)
C2: at (-0.915, 1.557, 0.002)
C3: at (-0.590, 0.261, -0.383)
N4: at (-0.230, -0.744, 0.645)
C5: at (1.036, -0.741, 1.201)
C6: at (2.005, 0.141, 0.966)
C7: at (3.257, -0.048, 1.633)
O8: at (3.504, -0.916, 2.514)
O9: at (4.229, 0.824, 1.209)
C10: at (5.510, 0.713, 1.916)
Si11: at (-2.052, -0.504, -1.358)
C12: at (-2.725, 0.760, -2.555)
C13: at (-1.375, -2.045, -2.313)
C14: at (-3.379, -1.031, -0.199)
H15: at (-1.081, 1.266, 2.173)
H16: at (-1.387, 2.958, 1.662)
H17: at (-0.985, 2.309, -0.740)
H18: at (0.286, 0.283, -1.120)
H19: at (-0.943, -1.214, 0.996)
H20: at (1.123, -1.400, 1.950)
H21: at (1.946, 0.884, 0.161)
H22: at (6.095, 1.428, 1.500)
H23: at (5.339, 0.887, 3.055)
H24: at (5.864, -0.321, 1.751)
H25: at (-1.875, 1.098, -3.235)
H26: at (-3.434, 0.230, -3.288)
H27: at (-3.154, 1.572, -2.027)
H28: at (-2.233, -2.516, -2.926)
H29: at (-0.653, -1.687, -3.095)
H30: at (-0.901, -2.782, -1.718)
H31: at (-3.673, -0.134, 0.391)
H32: at (-4.313, -1.366, -0.764)
H33: at (-3.103, -1.807, 0.452)

Relaxed:
C1: at (-1.133, 1.957, 1.344)
C2: at (-0.944, 1.610, 0.071)
C3: at (-0.613, 0.228, -0.415)
N4: at (-0.227, -0.696, 0.629)
C5: at (0.991, -0.688, 1.227)
C6: at (2.031, 0.118, 0.933)
C7: at (3.276, -0.074, 1.664)
O8: at (3.488, -0.903, 2.523)
O9: at (4.216, 0.812, 1.266)
C10: at (5.467, 0.680, 1.939)
Si11: at (-2.047, -0.524, -1.419)
C12: at (-2.695, 0.760, -2.606)
C13: at (-1.399, -2.010, -2.339)
C14: at (-3.385, -1.028, -0.216)
H15: at (-1.012, 1.241, 2.146)
H16: at (-1.389, 2.972, 1.611)
H17: at (-1.053, 2.360, -0.705)
H18: at (0.228, 0.302, -1.117)
H19: at (-0.935, -1.268, 1.050)
H20: at (1.127, -1.430, 2.005)
H21: at (1.982, 0.908, 0.200)
H22: at (6.106, 1.452, 1.523)
H23: at (5.342, 0.822, 3.010)
H24: at (5.894, -0.304, 1.762)
H25: at (-1.900, 1.151, -3.244)
H26: at (-3.456, 0.325, -3.256)
H27: at (-3.147, 1.600, -2.077)
H28: at (-2.202, -2.522, -2.870)
H29: at (-0.645, -1.720, -3.072)
H30: at (-0.940, -2.724, -1.655)
H31: at (-3.666, -0.196, 0.430)
H32: at (-4.277, -1.348, -0.757)
H33: at (-3.083, -1.865, 0.416)

CS[C@H]1CC[C@@H](c2ccccc2)CC1

13.5 kcal/mol higher:
C1: at (-0.694, 3.175, 3.076)
S2: at (0.267, 1.706, 2.661)
C3: at (0.861, 2.200, 1.005)
C4: at (1.973, 1.227, 0.572)
C5: at (1.469, -0.119, 0.297)
C6: at (0.351, -0.089, -0.754)
C7: at (-0.129, -1.514, -1.115)
C8: at (-0.718, -2.333, -0.117)
C9: at (-1.184, -3.614, -0.445)
C10: at (-1.067, -4.092, -1.753)
C11: at (-0.451, -3.282, -2.665)
C12: at (-0.016, -1.980, -2.410)
C13: at (-0.755, 0.790, -0.358)
C14: at (-0.291, 2.216, -0.018)
H15: at (-0.973, 3.055, 4.125)
H16: at (-0.084, 4.058, 3.024)
H17: at (-1.574, 3.239, 2.473)
H18: at (1.207, 3.191, 1.077)
H19: at (2.732, 1.233, 1.325)
H20: at (2.427, 1.696, -0.331)
H21: at (1.080, -0.581, 1.194)
H22: at (2.274, -0.795, -0.041)
H23: at (0.828, 0.306, -1.748)
H24: at (-0.854, -1.952, 0.854)
H25: at (-1.598, -4.244, 0.304)
H26: at (-1.377, -5.065, -1.958)
H27: at (-0.352, -3.636, -3.719)
H28: at (0.425, -1.416, -3.175)
H29: at (-1.553, 0.829, -1.103)
H30: at (-1.213, 0.378, 0.529)
H31: at (0.134, 2.673, -0.974)
H32: at (-1.092, 2.822, 0.269)

Relaxed:
C1: at (-0.686, 3.171, 3.089)
S2: at (0.277, 1.714, 2.659)
C3: at (0.841, 2.202, 0.997)
C4: at (1.966, 1.261, 0.569)
C5: at (1.459, -0.147, 0.279)
C6: at (0.358, -0.127, -0.785)
C7: at (-0.132, -1.513, -1.117)
C8: at (-0.717, -2.325, -0.141)
C9: at (-1.166, -3.602, -0.452)
C10: at (-1.039, -4.094, -1.748)
C11: at (-0.459, -3.298, -2.727)
C12: at (-0.012, -2.019, -2.410)
C13: at (-0.785, 0.793, -0.344)
C14: at (-0.279, 2.200, -0.042)
H15: at (-0.986, 3.055, 4.128)
H16: at (-0.080, 4.070, 2.995)
H17: at (-1.580, 3.260, 2.477)
H18: at (1.242, 3.212, 1.104)
H19: at (2.743, 1.241, 1.336)
H20: at (2.417, 1.672, -0.339)
H21: at (1.070, -0.598, 1.195)
H22: at (2.283, -0.778, -0.058)
H23: at (0.789, 0.295, -1.700)
H24: at (-0.823, -1.956, 0.871)
H25: at (-1.616, -4.216, 0.316)
H26: at (-1.388, -5.087, -1.990)
H27: at (-0.355, -3.668, -3.737)
H28: at (0.440, -1.401, -3.177)
H29: at (-1.548, 0.828, -1.122)
H30: at (-1.253, 0.378, 0.551)
H31: at (0.120, 2.645, -0.960)
H32: at (-1.102, 2.837, 0.282)

COC(=O)[C@@H]1CCC=C[C@@H]1OC(C)=O

Relaxed:
C1: at (2.859, -1.851, -1.109)
O2: at (1.559, -1.338, -1.422)
C3: at (1.248, -0.194, -0.801)
O4: at (2.025, 0.442, -0.132)
C5: at (-0.197, 0.173, -1.021)
C6: at (-0.412, 1.680, -1.058)
C7: at (-1.851, 1.979, -1.455)
C8: at (-2.828, 1.126, -0.702)
C9: at (-2.480, 0.043, -0.006)
C10: at (-1.070, -0.455, 0.073)
O11: at (-0.575, -0.084, 1.381)
C12: at (0.327, -0.912, 1.947)
C13: at (0.858, -0.325, 3.217)
O14: at (0.665, -1.964, 1.468)
H15: at (2.968, -2.748, -1.707)
H16: at (3.624, -1.123, -1.361)
H17: at (2.910, -2.086, -0.048)
H18: at (-0.514, -0.278, -1.964)
H19: at (0.284, 2.143, -1.756)
H20: at (-0.195, 2.086, -0.070)
H21: at (-1.988, 1.813, -2.529)
H22: at (-2.082, 3.031, -1.282)
H23: at (-3.872, 1.414, -0.736)
H24: at (-3.224, -0.520, 0.542)
H25: at (-1.032, -1.541, -0.001)
H26: at (1.566, 0.458, 2.949)
H27: at (0.058, 0.125, 3.797)
H28: at (1.366, -1.095, 3.787)

14.0 kcal/mol higher:
C1: at (2.872, -1.958, -1.180)
O2: at (1.559, -1.338, -1.422)
C3: at (1.248, -0.194, -0.801)
O4: at (2.025, 0.442, -0.132)
C5: at (-0.197, 0.173, -1.021)
C6: at (-0.412, 1.680, -1.058)
C7: at (-1.851, 1.979, -1.455)
C8: at (-2.828, 1.126, -0.702)
C9: at (-2.480, 0.043, -0.006)
C10: at (-1.070, -0.455, 0.073)
O11: at (-0.575, -0.084, 1.381)
C12: at (0.327, -0.912, 1.947)
C13: at (0.858, -0.325, 3.217)
O14: at (0.665, -1.964, 1.468)
H15: at (2.968, -2.748, -1.707)
H16: at (3.624, -1.123, -1.361)
H17: at (2.910, -2.086, -0.048)
H18: at (-0.514, -0.278, -1.964)
H19: at (0.284, 2.143, -1.756)
H20: at (-0.195, 2.086, -0.070)
H21: at (-1.988, 1.813, -2.529)
H22: at (-2.082, 3.031, -1.282)
H23: at (-3.872, 1.414, -0.736)
H24: at (-3.224, -0.520, 0.542)
H25: at (-1.032, -1.541, -0.001)
H26: at (1.566, 0.458, 2.949)
H27: at (0.058, 0.125, 3.797)
H28: at (1.366, -1.095, 3.787)